# Deprotonation enthalpies of Nc1ccc(-c2ccno2)cc1, computed (isolated molecules, 298.15 K, ±0.02 eV)

ion formed: atom | deprotonation enthalpy (eV)
[NH-]c1ccc(-c2ccno2)cc1: N | 15.292